# Calculated conformers (isolated molecules, atoms numbered as in the SMILES, hydrogens last, from a machine-learned potential, ±0.004 eV)

## COCN(C)C(=O)Cc1ccncc1

conformer: shape | relative energy (eV)
- 1: C1-O2-C3-N4 -70°; O2-C3-N4-C5 -68°; C3-N4-C6-O7 -2°; N4-C6-C8-C9 86°; C6-C8-C9-C10 -136° | 0.000
- 2: C1-O2-C3-N4 -70°; O2-C3-N4-C5 -60°; C3-N4-C6-O7 6°; N4-C6-C8-C9 80°; C6-C8-C9-C10 55° | 0.008
- 3: C1-O2-C3-N4 71°; O2-C3-N4-C5 64°; C3-N4-C6-O7 -6°; N4-C6-C8-C9 79°; C6-C8-C9-C10 -135° | 0.020
- 4: C1-O2-C3-N4 64°; O2-C3-N4-C5 -109°; C3-N4-C6-O7 174°; N4-C6-C8-C9 88°; C6-C8-C9-C10 48° | 0.023
- 5: C1-O2-C3-N4 -69°; O2-C3-N4-C5 -64°; C3-N4-C6-O7 -175°; N4-C6-C8-C9 72°; C6-C8-C9-C10 42° | 0.035

## N/C=C\[C@@H](C=O)CCl

- 1: H9-N1-C2-C3 25°; C2-C3-C4-C5 -61°; C3-C4-C5-O6 92°; C3-C4-C7-Cl8 174°; hydrogen bond N1-H···O6 2.03 Å | 0.000
- 2: H9-N1-C2-C3 -165°; C2-C3-C4-C5 71°; C3-C4-C5-O6 -95°; C3-C4-C7-Cl8 -60°; hydrogen bond N1-H···O6 2.12 Å | 0.014
- 3: H9-N1-C2-C3 164°; C2-C3-C4-C5 136°; C3-C4-C5-O6 121°; C3-C4-C7-Cl8 68° | 0.052
- 4: H9-N1-C2-C3 -36°; C2-C3-C4-C5 -39°; C3-C4-C5-O6 144°; C3-C4-C7-Cl8 -60° | 0.106
- 5: H9-N1-C2-C3 -21°; C2-C3-C4-C5 107°; C3-C4-C5-O6 117°; C3-C4-C7-Cl8 67° | 0.122

## CS[C@@H]1C[C@@H](Cc2ccccc2)CCC1=O

- 1: C1-S2-C3-C4 -169°; C4-C5-C6-C7 -176°; C5-C6-C7-C8 -105° | 0.000
- 2: C1-S2-C3-C4 -171°; C4-C5-C6-C7 -61°; C5-C6-C7-C8 112° | 0.004
- 3: C1-S2-C3-C4 -171°; C4-C5-C6-C7 60°; C5-C6-C7-C8 88° | 0.030
- 4: C1-S2-C3-C4 -58°; C4-C5-C6-C7 -62°; C5-C6-C7-C8 -71° | 0.088